# Computed torsional energies (gas phase, the rest relaxed at each angle, atoms numbered as in the SMILES, hydrogens last, ±0.4 kJ/mol)

## C[C@@](N)(O)F

C1-C2-O4-H11 angle (degrees): torsional energy (kJ/mol)
0: 10.8
30: 3.3
60: 0.0
90: 3.1
120: 7.1
150: 5.2
180: 2.4
210: 6.1
240: 13.0
270: 15.0
300: 15.0
330: 15.1

## CC(=O)CC1=CCCC1

C1-C2-C4-C5 angle (degrees): torsional energy (kJ/mol)
0: 7.4
30: 3.1
60: 0.3
90: 0.3
120: 3.5
150: 3.3
180: 1.5
210: 3.3
240: 3.5
270: 0.3
300: 0.3
330: 3.1

## CCCc1ccc(C)cc1

C1-C2-C3-C4 angle (degrees): torsional energy (kJ/mol)
0: 19.8
30: 10.1
60: 0.2
90: 6.3
120: 14.9
150: 7.1
180: 0.0
210: 7.1
240: 14.9
270: 6.3
300: 0.2
330: 10.1

## COC(=O)C1CCC1

O2-C3-C5-C6 angle (degrees): torsional energy (kJ/mol)
0: 5.4
30: 3.9
60: 1.8
90: 0.3
120: 0.0
150: 0.0
180: 0.8
210: 0.0
240: 0.0
270: 0.3
300: 1.8
330: 3.9

## FCCc1ccncc1

F1-C2-C3-C4 angle (degrees): torsional energy (kJ/mol)
0: 23.5
30: 12.9
60: 1.0
90: 6.0
120: 14.2
150: 6.9
180: 0.0
210: 6.9
240: 14.2
270: 6.0
300: 1.0
330: 12.9